Enthalpies of isomers of C12H12F3NO4, calculated (gas phase, 298.15 K, machine-learned potential, ±0.04 eV):

isomer	ΔH relative to the lowest isomer listed (eV)
CO[C@]1(OC(F)(F)F)CCc2ncc(CC(=O)O)cc21	0.000
O=C(Cc1ccnc(OC(F)(F)F)c1)[C@H]1CCOCO1	1.109